Computed reaction enthalpies from bond strengths (gas phase, 298.15 K, bond dissociation enthalpies in kcal/mol, machine-learned potential, ±0.5 kcal/mol)

COC1CC(C(=O)O)CO1 + Cl → O=C(O)Cl + COC1CCCO1
Broken: C-C in COC1CC(C(=O)O)CO1 90.4, Cl-H in Cl 103.0
Formed: C-Cl in O=C(O)Cl 84.1, C-H in COC1CCCO1 98.3
ΔH = 193.4 - 182.4 = 11.0 kcal/mol

COC1CC(C(C)C)CO1 + F → COC1CC(F)CO1 + CCC
Broken: C-C in COC1CC(C(C)C)CO1 86.3, F-H in F 136.3
Formed: C-F in COC1CC(F)CO1 112.8, C-H in CCC 98.4
ΔH = 222.6 - 211.2 = 11.4 kcal/mol

COC1CC(C=O)CO1 + C → CC=O + COC1CCCO1
Broken: C-C in COC1CC(C=O)CO1 81.6, C-H in C 104.7
Formed: C-C in CC=O 84.4, C-H in COC1CCCO1 98.3
ΔH = 186.3 - 182.7 = 3.6 kcal/mol